**Deprotonation enthalpy by substituent, computed (gas phase, 298.15 K, ±1.8 kJ/mol)**

{"substituent": "fluoro", "molecule": "CC(=O)NCF", "product": "CC(=O)[N-]CF", "deprotonation_enthalpy_kj_per_mol": 1479}
{"substituent": "formyl", "molecule": "CC(=O)NCC=O", "product": "CC(=O)[N-]CC=O", "deprotonation_enthalpy_kj_per_mol": 1473}
{"substituent": "ethyl", "molecule": "CCCNC(C)=O", "product": "CCC[N-]C(C)=O", "deprotonation_enthalpy_kj_per_mol": 1508}
{"substituent": "methylsulfinyl", "molecule": "CC(=O)NCS(C)=O", "product": "CC(=O)[N-]CS(C)=O", "deprotonation_enthalpy_kj_per_mol": 1451}
{"substituent": "cyanomethyl", "molecule": "CC(=O)NCCC#N", "product": "CC(=O)[N-]CCC#N", "deprotonation_enthalpy_kj_per_mol": 1460}
{"substituent": "acetyl", "molecule": "CC(=O)CNC(C)=O", "product": "CC(=O)C[N-]C(C)=O", "deprotonation_enthalpy_kj_per_mol": 1475}
{"substituent": "acetamido", "molecule": "CC(=O)NCNC(C)=O", "product": "CC(=O)[N-]CNC(C)=O", "deprotonation_enthalpy_kj_per_mol": 1468}
{"substituent": "dihydroxyboryl", "molecule": "CC(=O)NCB(O)O", "product": "CC(=O)[N-]CB(O)O", "deprotonation_enthalpy_kj_per_mol": 1467}
{"substituent": "tert-butyl", "molecule": "CC(=O)NCC(C)(C)C", "product": "CC(=O)[N-]CC(C)(C)C", "deprotonation_enthalpy_kj_per_mol": 1501}
{"substituent": "methoxymethyl", "molecule": "COCCNC(C)=O", "product": "COCC[N-]C(C)=O", "deprotonation_enthalpy_kj_per_mol": 1505}
{"substituent": "4-aminophenyl", "molecule": "CC(=O)NCc1ccc(N)cc1", "product": "CC(=O)[N-]Cc1ccc(N)cc1", "deprotonation_enthalpy_kj_per_mol": 1497}
{"substituent": "H", "molecule": "N-methylacetamide (CNC(C)=O)", "product": "C[N-]C(C)=O", "deprotonation_enthalpy_kj_per_mol": 1515}
{"substituent": "4-methoxyphenyl", "molecule": "COc1ccc(CNC(C)=O)cc1", "product": "COc1ccc(C[N-]C(C)=O)cc1", "deprotonation_enthalpy_kj_per_mol": 1493}
{"substituent": "phenoxy", "molecule": "CC(=O)NCOc1ccccc1", "product": "CC(=O)[N-]COc1ccccc1", "deprotonation_enthalpy_kj_per_mol": 1464}
{"substituent": "carbamoyl", "molecule": "CC(=O)NCC(N)=O", "product": "CC(=O)[N-]CC(N)=O", "deprotonation_enthalpy_kj_per_mol": 1455}
{"substituent": "hydroxymethyl", "molecule": "CC(=O)NCCO", "product": "CC(=O)[N-]CCO", "deprotonation_enthalpy_kj_per_mol": 1469}
{"substituent": "cyclopropyl", "molecule": "CC(=O)NCC1CC1", "product": "CC(=O)[N-]CC1CC1", "deprotonation_enthalpy_kj_per_mol": 1502}
{"substituent": "trifluoromethyl", "molecule": "CC(=O)NCC(F)(F)F", "product": "CC(=O)[N-]CC(F)(F)F", "deprotonation_enthalpy_kj_per_mol": 1458}
{"substituent": "4-chlorophenyl", "molecule": "CC(=O)NCc1ccc(Cl)cc1", "product": "CC(=O)[N-]Cc1ccc(Cl)cc1", "deprotonation_enthalpy_kj_per_mol": 1473}
{"substituent": "fluoromethyl", "molecule": "CC(=O)NCCF", "product": "CC(=O)[N-]CCF", "deprotonation_enthalpy_kj_per_mol": 1488}